Calculated conformers (isolated molecules, atoms numbered as in the SMILES, hydrogens last, from a machine-learned potential, ±0.4 kJ/mol):

CNc1cc(C(C)(C)CC(C)=O)c(S(C)(=O)=O)c(/C(=N\O)SC)n1

{"conformer": "1", "shape": "C1-N2-C3-C4 6°; C4-C5-C6-C7 4°; C5-C6-C9-C10 -160°; C6-C9-C10-C11 149°; C5-C13-S14-C15 87°", "energy_above_the_lowest_kj_per_mol": 0.00}
{"conformer": "2", "shape": "C1-N2-C3-C4 -173°; C4-C5-C6-C7 5°; C5-C6-C9-C10 -62°; C6-C9-C10-C11 -130°; C5-C13-S14-C15 83°", "energy_above_the_lowest_kj_per_mol": 0.68}
{"conformer": "3", "shape": "C1-N2-C3-C4 -173°; C4-C5-C6-C7 -120°; C5-C6-C9-C10 159°; C6-C9-C10-C11 -148°; C5-C13-S14-C15 -87°", "energy_above_the_lowest_kj_per_mol": 1.21}
{"conformer": "4", "shape": "C1-N2-C3-C4 -4°; C4-C5-C6-C7 127°; C5-C6-C9-C10 -159°; C6-C9-C10-C11 148°; C5-C13-S14-C15 93°", "energy_above_the_lowest_kj_per_mol": 1.80}
{"conformer": "5", "shape": "C1-N2-C3-C4 177°; C4-C5-C6-C7 -142°; C5-C6-C9-C10 -44°; C6-C9-C10-C11 104°; C5-C13-S14-C15 151°", "energy_above_the_lowest_kj_per_mol": 6.26}

CNc1cc(C(C)=O)nc(C)c1/C=N\O

{"conformer": "1", "shape": "C1-N2-C3-C4 -9°; C4-C5-C6-C7 178°; C10-C12-C13-N14 131°; C13-N14-O15-H28 -175°; hydrogen bond N2-H···O15 1.99 Å", "energy_above_the_lowest_kj_per_mol": 0.00}
{"conformer": "2", "shape": "C1-N2-C3-C4 10°; C4-C5-C6-C7 -179°; C10-C12-C13-N14 -63°; C13-N14-O15-H28 -179°", "energy_above_the_lowest_kj_per_mol": 5.96}
{"conformer": "3", "shape": "C1-N2-C3-C4 -140°; C4-C5-C6-C7 -179°; C10-C12-C13-N14 70°; C13-N14-O15-H28 180°", "energy_above_the_lowest_kj_per_mol": 21.97}